## Bonds broken and formed (calculated, gas phase, 298.15 K, bond dissociation enthalpies in kJ/mol, ±2 kJ/mol)

C=CC1CC1Cl + ClCl → C=CC1CC1(Cl)Cl + Cl: ΔH -110.2 kJ/mol
  broken: C-H in C=CC1CC1Cl 440.6, Cl-Cl in ClCl 242.0
  formed: C-Cl in C=CC1CC1(Cl)Cl 361.7, H-Cl in Cl 431.1

C=CC1CC1P(C)C + Cl → C=CC1CC1Cl + CPC: ΔH 60.9 kJ/mol
  broken: C-P in C=CC1CC1P(C)C 344.2, Cl-H in Cl 431.1
  formed: C-Cl in C=CC1CC1Cl 379.1, P-H in CPC 335.3